## Computed torsional energies of FC/N=C/c1cccs1 (gas phase, the rest relaxed at each angle, atoms numbered as in the SMILES, hydrogens last, ±0.1 kcal/mol)

| N3-C4-C5-C6 angle (degrees) | energy (kcal/mol) |
| --- | --- |
| 0 | 1.5 |
| 15 | 1.8 |
| 30 | 2.6 |
| 45 | 4.0 |
| 60 | 5.5 |
| 75 | 6.9 |
| 90 | 7.6 |
| 105 | 7.0 |
| 120 | 5.3 |
| 135 | 3.3 |
| 150 | 1.5 |
| 165 | 0.4 |
| 180 | 0.0 |
| 195 | 0.4 |
| 210 | 1.5 |
| 225 | 3.3 |
| 240 | 5.3 |
| 255 | 7.0 |
| 270 | 7.6 |
| 285 | 6.9 |
| 300 | 5.5 |
| 315 | 4.0 |
| 330 | 2.6 |
| 345 | 1.8 |